Calculated heats of reaction (gas phase, 298.15 K, ±1.7 to 5 kJ/mol):

reaction	type	reaction enthalpy (kJ/mol)	ΔG (kJ/mol)
O=Cc1ccc(Br)nn1 + nitric acid, O[N+](=O)[O-] -> O=Cc1cc([N+](=O)[O-])c(Br)nn1 + water, O	nitration of the aromatic ring with nitric acid	-77	-72
O=Cc1ccc(Br)nn1 + methanol, CO -> COC(O)c1ccc(Br)nn1	addition of methanol to the carbonyl group	-49	5
O=Cc1ccc(Br)nn1 + methane, C -> formaldehyde, C=O + Cc1ccc(Br)nn1	exchange of groups with methane	38	30
O=Cc1ccc(Br)nn1 + hydrogen, [H][H] -> OCc1ccc(Br)nn1	hydrogenation of the C=O bond	-75	-40
O=Cc1ccc(Br)nn1 + hydrogen chloride, Cl -> O=Cc1ccc(Cl)nn1 + hydrogen bromide, Br	exchange of bromine for chlorine	2	2
O=Cc1ccc(Br)nn1 + hydrogen peroxide, OO -> O=C(O)c1ccc(Br)nn1 + water, O	oxidation of the C(=O)-H group with hydrogen peroxide	-366	-358
O=Cc1ccc(Br)nn1 + water, O -> OC(O)c1ccc(Br)nn1	hydration of the carbonyl group	-27	20
O=Cc1ccc(Br)nn1 + chlorine, ClCl -> O=Cc1nnc(Br)cc1Cl + hydrogen chloride, Cl	chlorination of the aromatic ring	-100	-98
CP(C)c1ncnc(C(=O)NC2CCNC2)c1[Si](C)(C)C + nitric acid, O[N+](=O)[O-] -> CP(C)c1nc([N+](=O)[O-])nc(C(=O)NC2CCNC2)c1[Si](C)(C)C + water, O	nitration of the aromatic ring with nitric acid	-112	-106
CP(C)c1ncnc(C(=O)NC2CCNC2)c1[Si](C)(C)C + water, O -> CP(C)c1ncnc(C(=O)O)c1[Si](C)(C)C + NC1CCNC1	hydrolysis of the C(=O)-N bond	46	37
CP(C)c1ncnc(C(=O)NC2CCNC2)c1[Si](C)(C)C + chlorine, ClCl -> CP(C)c1nc(Cl)nc(C(=O)NC2CCNC2)c1[Si](C)(C)C + hydrogen chloride, Cl	chlorination of the aromatic ring	-127	-125
CP(C)c1ncnc(C(=O)NC2CCNC2)c1[Si](C)(C)C + methane, C -> Cc1ncnc(P(C)C)c1[Si](C)(C)C + O=CNC1CCNC1	exchange of groups with methane	38	24
CP(C)c1ncnc(C(=O)NC2CCNC2)c1[Si](C)(C)C + chlorine, ClCl -> CP(C)c1ncnc(C(=O)NC2CCNC2Cl)c1[Si](C)(C)C + hydrogen chloride, Cl	chlorination of a saturated carbon	-152	-148
CP(C)c1ncnc(C(=O)NC2CCNC2)c1[Si](C)(C)C + chlorine, ClCl -> CP(C)c1ncnc(C(=O)NC2CCNC2)c1[Si](C)(C)CCl + hydrogen chloride, Cl	chlorination of a saturated carbon	-117	-113
CC(N)(O)S + methane, C -> ethane, CC + NC(O)S	exchange of groups with methane	29	25
CC(N)(O)S -> C=C(N)S + water, O	loss of water	53	6
CC(N)(O)S + chlorine, ClCl -> NC(O)(S)CCl + hydrogen chloride, Cl	chlorination of a saturated carbon	-117	-114
C=COC(C=CS(C)=O)C(C)(C)C + bromine, BrBr -> C=COC(C(Br)C(Br)S(C)=O)C(C)(C)C	addition of bromine to the C=C bond	-88	-36
C=COC(C=CS(C)=O)C(C)(C)C + 1,3-butadiene, C=CC=C -> C=COC(C1CC=CCC1S(C)=O)C(C)(C)C	Diels-Alder reaction with 1,3-butadiene	-147	-79
C=COC(C=CS(C)=O)C(C)(C)C + chlorine, ClCl -> C=COC(Cl)(C=CS(C)=O)C(C)(C)C + hydrogen chloride, Cl	chlorination of a saturated carbon	-124	-121
C=COC(C=CS(C)=O)C(C)(C)C + methane, C -> C=COCC(C)(C)C + CC=CS(C)=O	exchange of groups with methane	18	5
C=COC(C=CS(C)=O)C(C)(C)C + hydrogen bromide, Br -> C=COC(CC(Br)S(C)=O)C(C)(C)C	addition of hydrogen bromide to the C=C bond	-64	-19
C=COC(C=CS(C)=O)C(C)(C)C + hydrogen, [H][H] -> C=COC(CCS(C)=O)C(C)(C)C	hydrogenation of the C=C bond	-120	-85
C=COC(C=CS(C)=O)C(C)(C)C + hydrogen bromide, Br -> CC(Br)OC(C=CS(C)=O)C(C)(C)C	addition of hydrogen bromide to the C=C bond	-74	-30
C=COC(C=CS(C)=O)C(C)(C)C + methane, C -> C=COC(C=CS(C)=O)C(C)C + ethane, CC	exchange of groups with methane	25	19